Effects of one substituent, computed (gas phase, 298.15 K, from a machine-learned potential, ±0.03 eV)

Addition of methanol to the carbonyl group with CO:

substituent	molecule	product	reaction enthalpy (eV)
cyanomethyl	N#CCCC(=O)Cc1ccc(C(F)(F)F)cc1	COC(O)(CCC#N)Cc1ccc(C(F)(F)F)cc1	-0.395
isopropyl	CC(C)CC(=O)Cc1ccc(C(F)(F)F)cc1	COC(O)(Cc1ccc(C(F)(F)F)cc1)CC(C)C	-0.308
methoxymethyl	COCCC(=O)Cc1ccc(C(F)(F)F)cc1	COCCC(O)(Cc1ccc(C(F)(F)F)cc1)OC	-0.434
cyano	N#CCC(=O)Cc1ccc(C(F)(F)F)cc1	COC(O)(CC#N)Cc1ccc(C(F)(F)F)cc1	-0.521
2-hydroxyethyl	O=C(CCCO)Cc1ccc(C(F)(F)F)cc1	COC(O)(CCCO)Cc1ccc(C(F)(F)F)cc1	-0.386
H	CC(=O)Cc1ccc(C(F)(F)F)cc1	COC(C)(O)Cc1ccc(C(F)(F)F)cc1	-0.428
carboxy	O=C(O)CC(=O)Cc1ccc(C(F)(F)F)cc1	COC(O)(CC(=O)O)Cc1ccc(C(F)(F)F)cc1	-0.498
hydroxy	O=C(CO)Cc1ccc(C(F)(F)F)cc1	COC(O)(CO)Cc1ccc(C(F)(F)F)cc1	-0.436

Bond dissociation enthalpy:

substituent	molecule	product	bond dissociation enthalpy (eV)
acetamido	CC(=O)NCNC(=O)Cc1ccc(F)cc1	CC(=O)N[CH]NC(=O)Cc1ccc(F)cc1 + [H]	4.025
H	CNC(=O)Cc1ccc(F)cc1	[CH2]NC(=O)Cc1ccc(F)cc1 + [H]	4.055
2-hydroxyethyl	O=C(Cc1ccc(F)cc1)NCCCO	O=C(Cc1ccc(F)cc1)N[CH]CCO + [H]	4.006
methyl	CCNC(=O)Cc1ccc(F)cc1	C[CH]NC(=O)Cc1ccc(F)cc1 + [H]	4.081
acetoxy	CC(=O)OCNC(=O)Cc1ccc(F)cc1	CC(=O)O[CH]NC(=O)Cc1ccc(F)cc1 + [H]	4.294
dihydroxyboryl	O=C(Cc1ccc(F)cc1)NCB(O)O	O=C(Cc1ccc(F)cc1)N[CH]B(O)O + [H]	3.713

Deprotonation enthalpy:

substituent	molecule	product	deprotonation enthalpy (eV)
nitro	CSc1ccc2c([N+](=O)[O-])c[nH]c2c1	CSc1ccc2c([N+](=O)[O-])c[n-]c2c1	14.055
H	CSc1ccc2cc[nH]c2c1	CSc1ccc2cc[n-]c2c1	14.950
benzyl	CSc1ccc2c(Cc3ccccc3)c[nH]c2c1	CSc1ccc2c(Cc3ccccc3)c[n-]c2c1	14.865
carbamoyl	CSc1ccc2c(C(N)=O)c[nH]c2c1	CSc1ccc2c(C(N)=O)c[n-]c2c1	14.477
tert-butyl	CSc1ccc2c(C(C)(C)C)c[nH]c2c1	CSc1ccc2c(C(C)(C)C)c[n-]c2c1	14.933
acetyl	CSc1ccc2c(C(C)=O)c[nH]c2c1	CSc1ccc2c(C(C)=O)c[n-]c2c1	14.437
cyclopropyl	CSc1ccc2c(C3CC3)c[nH]c2c1	CSc1ccc2c(C3CC3)c[n-]c2c1	14.947
mercapto	CSc1ccc2c(S)c[nH]c2c1	CSc1ccc2c(S)c[n-]c2c1	14.651
methyl	CSc1ccc2c(C)c[nH]c2c1	CSc1ccc2c(C)c[n-]c2c1	15.000
bromo	CSc1ccc2c(Br)c[nH]c2c1	CSc1ccc2c(Br)c[n-]c2c1	14.601
dimethylamino	CSc1ccc2c(N(C)C)c[nH]c2c1	CSc1ccc2c(N(C)C)c[n-]c2c1	14.985
chloro	CSc1ccc2c(Cl)c[nH]c2c1	CSc1ccc2c(Cl)c[n-]c2c1	14.636